**Bond lengths and angles of CCNS(=O)(=O)c1nonc1/C(O)=N\c1cccnc1O, calculated (isolated molecules, atoms numbered as in the SMILES, hydrogens last)**

bond: length (Å)
C1-C2: 1.515
C2-N3: 1.466
N3-S4: 1.606
S4=O5: 1.423
S4=O6: 1.418
S4-C7: 1.777
C7:N8: 1.305
N8:O9: 1.361
O9:N10: 1.362
N10:C11: 1.305
C11-C12: 1.482
C12-O13: 1.338
C12=N14: 1.265
N14-C15: 1.400
C15:C16: 1.387
C16:C17: 1.393
C17:C18: 1.385
C18:N19: 1.340
N19:C20: 1.321
C20-O21: 1.347
C11:C7: 1.425
C20:C15: 1.409
C1-H22: 1.090
C1-H23: 1.088
C1-H24: 1.088
C2-H25: 1.087
C2-H26: 1.093
N3-H27: 1.013
O13-H28: 0.966
C16-H29: 1.080
C17-H30: 1.079
C18-H31: 1.081
O21-H32: 0.965

angle: value (degrees)
C1-C2-N3: 109.7
C2-N3-S4: 120.5
N3-S4-O5: 107.7
N3-S4-O6: 108.4
N3-S4-C7: 106.0
O5-S4-O6: 122.9
O5-S4-C7: 105.2
O6-S4-C7: 105.6
S4-C7-N8: 120.0
S4-C7-C11: 131.3
N8-C7-C11: 108.7
C7-N8-O9: 105.7
N8-O9-N10: 111.5
O9-N10-C11: 105.9